Calculated conformers (gas phase, atoms numbered as in the SMILES, hydrogens last, from a machine-learned potential, ±0.4 kJ/mol)

C[S@](=O)[P@@H]CCC#N

conformer: shape | ΔE (kJ/mol)
1: C1-S2-P4-C5 96°; S2-P4-C5-C6 -120°; P4-C5-C6-C7 61° | 0.0
2: C1-S2-P4-C5 82°; S2-P4-C5-C6 137°; P4-C5-C6-C7 59° | 2.3
3: C1-S2-P4-C5 163°; S2-P4-C5-C6 56°; P4-C5-C6-C7 60° | 3.0
4: C1-S2-P4-C5 80°; S2-P4-C5-C6 143°; P4-C5-C6-C7 175° | 4.0
5: C1-S2-P4-C5 177°; S2-P4-C5-C6 -84°; P4-C5-C6-C7 -177° | 5.3

CN(C)CN(C)C(=O)CS

1: C1-N2-C4-N5 62°; N2-C4-N5-C6 -112°; C4-N5-C7-O8 174°; N5-C7-C9-S10 88°; C7-C9-S10-H24 54° | 0.0
2: C1-N2-C4-N5 167°; N2-C4-N5-C6 -71°; C4-N5-C7-O8 170°; N5-C7-C9-S10 87°; C7-C9-S10-H24 55° | 2.3
3: C1-N2-C4-N5 167°; N2-C4-N5-C6 -70°; C4-N5-C7-O8 -4°; N5-C7-C9-S10 -167°; C7-C9-S10-H24 -17° | 4.1
4: C1-N2-C4-N5 70°; N2-C4-N5-C6 63°; C4-N5-C7-O8 -5°; N5-C7-C9-S10 -172°; C7-C9-S10-H24 -10° | 4.5
5: C1-N2-C4-N5 169°; N2-C4-N5-C6 -51°; C4-N5-C7-O8 -170°; N5-C7-C9-S10 -93°; C7-C9-S10-H24 -54° | 5.9